**Molecules in contact (calculated, gas phase, best geometry found, against the relaxed molecules far apart, machine-learned potential, ±0.1 kcal/mol)**

pair: energy gained on contact (kcal/mol), closest contact
O=CCOC[SiH3] with CC#N: 5.1, H···N 2.64 Å
C#C[C@@H]1CN1 with Oc1ccccc1: 10.1, N···H 1.84 Å